# Conformers, computed (isolated molecules, atoms numbered as in the SMILES, hydrogens last, ±0.4 kJ/mol)

## COC(=O)/N=C/C=C/C1CC1

| conformer | shape | relative energy (kJ/mol) |
| --- | --- | --- |
| 1 | C1-O2-C3-O4 1°; O2-C3-N5-C6 166°; N5-C6-C7-C8 -180°; C7-C8-C9-C10 146° | 0.00 |
| 2 | C1-O2-C3-O4 -1°; O2-C3-N5-C6 -157°; N5-C6-C7-C8 -179°; C7-C8-C9-C10 0° | 6.78 |

## COC(=O)/N=C\C=C/C1CC1

| conformer | shape | relative energy (kJ/mol) |
| --- | --- | --- |
| 1 | C1-O2-C3-O4 -2°; O2-C3-N5-C6 102°; N5-C6-C7-C8 -179°; C7-C8-C9-C10 146° | 0.00 |
| 2 | C1-O2-C3-O4 2°; O2-C3-N5-C6 -100°; N5-C6-C7-C8 176°; C7-C8-C9-C10 -121° | 10.20 |
| 3 | C1-O2-C3-O4 1°; O2-C3-N5-C6 -104°; N5-C6-C7-C8 -180°; C7-C8-C9-C10 -54° | 10.25 |
| 4 | C1-O2-C3-O4 1°; O2-C3-N5-C6 -103°; N5-C6-C7-C8 -179°; C7-C8-C9-C10 -145° | 10.91 |

## COC(=O)/N=C\C=C\C1CC1

| conformer | shape | relative energy (kJ/mol) |
| --- | --- | --- |
| 1 | C1-O2-C3-O4 1°; O2-C3-N5-C6 -109°; N5-C6-C7-C8 179°; C7-C8-C9-C10 -36° | 0.00 |
| 2 | C1-O2-C3-O4 1°; O2-C3-N5-C6 -105°; N5-C6-C7-C8 179°; C7-C8-C9-C10 -5° | 0.43 |
| 3 | C1-O2-C3-O4 -1°; O2-C3-N5-C6 101°; N5-C6-C7-C8 -177°; C7-C8-C9-C10 -1° | 0.92 |
| 4 | C1-O2-C3-O4 -1°; O2-C3-N5-C6 108°; N5-C6-C7-C8 -178°; C7-C8-C9-C10 -3° | 0.92 |